# Calculated conformers of c1coc([C@@H]2C[C@@H]2c2cccs2)c1 (isolated molecules, atoms numbered as in the SMILES, hydrogens last, ±0.004 eV)

conformer: shape, relative energy (eV)
1: O3-C4-C5-C6 169°; C6-C7-C8-C9 34°, 0.000
2: O3-C4-C5-C6 162°; C6-C7-C8-C9 -139°, 0.006